Conformers, calculated (gas phase, atoms numbered as in the SMILES, hydrogens last, from a machine-learned potential, ±0.1 kcal/mol)

c1cc(O[C@@H]2C[C@@H]3NCC[C@@H]3N2)ccn1:

conformer: shape | ΔE (kcal/mol)
1: C2-C3-O4-C5 -174°; C3-O4-C5-C6 -177° | 0.00
2: C2-C3-O4-C5 5°; C3-O4-C5-C6 -82° | 0.85
3: C2-C3-O4-C5 4°; C3-O4-C5-C6 -176° | 0.96
4: C2-C3-O4-C5 -1°; C3-O4-C5-C6 -175° | 1.81

c1cc(O[C@@H]2C[C@@H]3NCC[C@H]3N2)ccn1:

1: C2-C3-O4-C5 178°; C3-O4-C5-C6 -170° | 0.00
2: C2-C3-O4-C5 5°; C3-O4-C5-C6 -76° | 0.94
3: C2-C3-O4-C5 174°; C3-O4-C5-C6 -169° | 2.17
4: C2-C3-O4-C5 -179°; C3-O4-C5-C6 -74° | 3.57

c1cc(O[C@@H]2C[C@H]3NCC[C@H]3N2)ccn1:

1: C2-C3-O4-C5 9°; C3-O4-C5-C6 -177° | 0.00
2: C2-C3-O4-C5 -172°; C3-O4-C5-C6 -178° | 0.47
3: C2-C3-O4-C5 -177°; C3-O4-C5-C6 -173° | 2.79
4: C2-C3-O4-C5 2°; C3-O4-C5-C6 -175° | 3.20
5: C2-C3-O4-C5 -176°; C3-O4-C5-C6 -81° | 4.32

c1cc(O[C@@H]2CC[C@@H]3CCCCC[C@H]3C2)c2nccnc2c1:

1: C2-C3-O4-C5 10°; C3-O4-C5-C6 -167°; O4 on C5 axial; C9 on C8 equatorial; C13 on C14 equatorial | 0.00
2: C2-C3-O4-C5 6°; C3-O4-C5-C6 -165°; O4 on C5 axial; C9 on C8 equatorial; C13 on C14 equatorial | 2.79
3: C2-C3-O4-C5 134°; C3-O4-C5-C6 -47°; O4 on C5 axial; C9 on C8 equatorial; C13 on C14 equatorial | 3.73
4: C2-C3-O4-C5 5°; C3-O4-C5-C6 -163° | 4.51